**Bond strengths, computed (gas phase, 298.15 K, machine-learned potential, ±0.5 kcal/mol)**

**O=[N+]([O-])c1ccc(S)[nH]1**

| bond | radicals formed | bond dissociation enthalpy (kcal/mol) |
| --- | --- | --- |
| S-H | O=[N+]([O-])c1ccc([S])[nH]1 + [H] | 73.9 |
| C-N | O=[N+][O-] + Sc1cc[c][nH]1 | 79.8 |
| N-H | O=[N+]([O-])C1=CC=C(S)[N]1 + [H] | 90.0 |
| C-S | O=[N+]([O-])c1cc[c][nH]1 + [SH] | 94.9 |
| C-H | O=[N+]([O-])c1c[c]c(S)[nH]1 + [H] | 120.6 |
| C-H | O=[N+]([O-])c1[c]cc(S)[nH]1 + [H] | 121.5 |

**O=[N+]([O-])c1ccc[nH]1**

| bond | radicals formed | bond dissociation enthalpy (kcal/mol) |
| --- | --- | --- |
| C-N | O=[N+][O-] + [c]1ccc[nH]1 | 81.4 |
| N-H | O=[N+]([O-])C1=CC=C[N]1 + [H] | 100.0 |
| C-H | O=[N+]([O-])c1c[c]c[nH]1 + [H] | 120.1 |
| C-H | O=[N+]([O-])c1cc[c][nH]1 + [H] | 120.3 |
| C-H | O=[N+]([O-])c1[c]cc[nH]1 + [H] | 121.6 |

**OB(O)c1ccc[nH]1**

| bond | radicals formed | bond dissociation enthalpy (kcal/mol) |
| --- | --- | --- |
| N-H | OB(O)C1=CC=C[N]1 + [H] | 96.7 |
| O-H | [O]B(O)c1ccc[nH]1 + [H] | 116.8 |
| C-H | OB(O)c1[c]cc[nH]1 + [H] | 118.0 |
| C-H | OB(O)c1cc[c][nH]1 + [H] | 119.3 |
| C-H | OB(O)c1c[c]c[nH]1 + [H] | 119.4 |
| C-B | O[B]O + [c]1ccc[nH]1 | 130.2 |
| B-O | [OH] + O[B]c1ccc[nH]1 | 148.7 |